**Enthalpies of homolysis of FC(F)(F)COc1cccc2c1CCCCC2, calculated (gas phase, 298.15 K, ±3 kJ/mol)**

| bond | radicals formed | enthalpy of homolysis (kJ/mol) |
| --- | --- | --- |
| C-F | [F] (fluorine atom) + F[C](F)COc1cccc2c1CCCCC2 | 533 |
| C-H | FC(F)(F)COc1cc[c]c2c1CCCCC2 + [H] (hydrogen atom) | 474 |
| C-H | FC(F)(F)COc1c[c]cc2c1CCCCC2 + [H] (hydrogen atom) | 472 |
| C-H | FC(F)(F)COc1[c]ccc2c1CCCCC2 + [H] (hydrogen atom) | 470 |
| C-O | [O]CC(F)(F)F + [c]1cccc2c1CCCCC2 | 423 |
| C-H | FC(F)(F)COc1cccc2c1CC[CH]CC2 + [H] (hydrogen atom) | 413 |
| C-H | FC(F)(F)COc1cccc2c1C[CH]CCC2 + [H] (hydrogen atom) | 411 |
| C-H | FC(F)(F)COc1cccc2c1CCC[CH]C2 + [H] (hydrogen atom) | 411 |
| C-H | FC(F)(F)[CH]Oc1cccc2c1CCCCC2 + [H] (hydrogen atom) | 405 |
| C-C | F[C](F)F + [CH2]Oc1cccc2c1CCCCC2 | 398 |
| C-H | FC(F)(F)COc1cccc2c1CCCC[CH]2 + [H] (hydrogen atom) | 387 |
| C-H | FC(F)(F)COc1cccc2c1[CH]CCCC2 + [H] (hydrogen atom) | 384 |
| C-O | [CH2]C(F)(F)F + [O]c1cccc2c1CCCCC2 | 265 |